## Electron affinities of radicals (computed, isolated molecules, 298.15 K, from a machine-learned potential, ±1.9 kJ/mol)

radical	anion	electron affinity (kJ/mol)
C[N]C(=O)NCSC	C[N-]C(=O)NCSC	252
CNC(=O)[N]CSC	CNC(=O)[N-]CSC	254
NC(=S)C[S]	NC(=S)C[S-]	274
[CH2]C(=O)N=CS(C)(=O)=O	[CH2-]C(=O)N=CS(C)(=O)=O	275
[CH2]S(=O)(=O)C=NC(C)=O	[CH2-]S(=O)(=O)C=NC(C)=O	284
[NH]C(=S)CS	[NH-]C(=S)CS	296
[O]B(O)c1ccccc1	[O-]B(O)c1ccccc1	320